Bond dissociation enthalpies of C=Cc1nc(CN)cs1, computed (gas phase, 298.15 K, ±0.5 kcal/mol)

| bond | radicals formed | bond dissociation enthalpy (kcal/mol) |
| --- | --- | --- |
| C-N | [CH2]c1csc(C=C)n1 + amino radical ([NH2]) | 74.3 |
| C-H | C=Cc1nc([CH]N)cs1 + hydrogen atom ([H]) | 80.2 |
| C-C | C=Cc1n[c]cs1 + [CH2]N | 99.3 |
| N-H | C=Cc1nc(C[NH])cs1 + hydrogen atom ([H]) | 100.6 |
| C-H | C=[C]c1nc(CN)cs1 + hydrogen atom ([H]) | 104.5 |
| C-H | [CH]=Cc1nc(CN)cs1 + hydrogen atom ([H]) | 111.6 |
| C-C | vinyl radical ([CH]=C) + NCc1cs[c]n1 | 116.8 |
| C-H | C=Cc1nc(CN)[c]s1 + hydrogen atom ([H]) | 118.3 |